Relaxed molecules, calculated positions (Å). Atoms in the order of the SMILES, hydrogens last

{"atoms": ["C", "C", "C", "C", "O", "N", "C", "C", "C", "C", "H", "H", "H", "H", "H", "H", "H", "H", "H"],
 "positions": [[0.243, -2.902, -0.981], [-0.369, -1.865, -1.022], [-1.086, -0.609, -1.079], [-0.736, 0.336, -2.263], [-0.784, 0.261, -3.459], [-0.362, 1.321, -1.398], [-0.583, 0.56, -0.166], [0.633, 0.316, 0.664], [0.451, -0.041, 2.11], [0.982, 1.314, 1.733], [0.775, -3.821, -0.953], [-2.16, -0.767, -1.009], [0.0, 2.245, -1.564], [-1.381, 0.98, 0.452], [1.454, -0.156, 0.142], [-0.561, -0.095, 2.486], [1.134, -0.756, 2.538], [0.325, 2.161, 1.861], [2.027, 1.517, 1.911]]}

Bonds of each atom but hydrogen, with their lengths:
C1: C2 1.205, H11 1.062
C2: C1 1.205, C3 1.447
C3: C2 1.447, C4 1.555, C7 1.566, H12 1.088
C4: C3 1.555, O5 1.199, N6 1.363
O5: C4 1.199
N6: C4 1.363, C7 1.465, H13 1.006
C7: C3 1.566, N6 1.465, C8 1.492, H14 1.093
C8: C7 1.492, C9 1.500, C10 1.504, H15 1.081
C9: C8 1.500, C10 1.503, H16 1.081, H17 1.077
C10: C8 1.504, C9 1.503, H18 1.080, H19 1.079

Double bond: C4=O5
Triple bond: C1#C2

SMILES: C#C[C@@H]1C(=O)N[C@@H]1C1CC1


{"atoms": ["C", "C", "C", "C", "O", "O", "C", "C", "C", "N", "H", "H", "H", "H", "H", "H", "H", "H", "H"],
 "positions": [[2.208, 1.631, 1.764], [1.272, 1.361, 1.054], [0.153, 0.982, 0.211], [-1.123, 1.778, 0.475], [-1.235, 2.921, 0.794], [-2.191, 0.966, 0.27], [-1.757, -0.348, -0.113], [-0.315, -0.464, 0.364], [0.532, -1.476, -0.392], [0.601, -1.157, -1.818], [3.026, 1.892, 2.387], [0.408, 1.142, -0.843], [-2.428, -1.065, 0.352], [-1.83, -0.428, -1.198], [-0.31, -0.721, 1.425], [1.542, -1.436, 0.016], [0.149, -2.483, -0.194], [1.456, -1.511, -2.221], [-0.159, -1.584, -2.329]]}

Bonds of each atom but hydrogen, with their lengths:
C1: C2 1.205, H11 1.061
C2: C1 1.205, C3 1.451
C3: C2 1.451, C4 1.527, C8 1.528, H12 1.096
C4: C3 1.527, O5 1.192, O6 1.357
O5: C4 1.192
O6: C4 1.357, C7 1.436
C7: O6 1.436, C8 1.523, H13 1.087, H14 1.090
C8: C3 1.528, C7 1.523, C9 1.521, H15 1.092
C9: C8 1.521, N10 1.463, H16 1.090, H17 1.095
N10: C9 1.463, H18 1.009, H19 1.010

Double bond: C4=O5
Triple bond: C1#C2

SMILES: C#C[C@@H]1C(=O)OC[C@H]1CN


{"atoms": ["C", "N", "C", "C", "C", "O", "H", "H", "H", "H", "H"],
 "positions": [[0.484, -1.55, 1.348], [-0.714, -1.238, 1.564], [0.195, -0.234, 0.823], [-0.084, -0.012, -0.617], [-0.437, 1.314, -1.118], [0.878, 0.786, -1.313], [1.154, -2.375, 1.527], [0.481, 0.648, 1.385], [-0.428, -0.883, -1.165], [-1.032, 1.406, -2.017], [-0.497, 2.138, -0.418]]}

Bonds of each atom but hydrogen, with their lengths:
C1: N2 1.257, C3 1.446, H7 1.078
N2: C1 1.257, C3 1.544
C3: C1 1.446, N2 1.544, C4 1.483, H8 1.084
C4: C3 1.483, C5 1.461, O6 1.431, H9 1.085
C5: C4 1.461, O6 1.430, H10 1.082, H11 1.083
O6: C4 1.431, C5 1.430

Double bond: C1=N2

SMILES: C1=N[C@@H]1[C@H]1CO1


{"atoms": ["C", "C", "C", "N", "C", "C", "C", "C", "C", "C", "C", "O", "H", "H", "H", "H", "H", "H", "H", "H", "H", "H", "H", "H", "H"],
 "positions": [[-4.008, -0.928, 0.648], [-2.874, -0.553, 0.06], [-1.912, -1.507, -0.585], [-0.578, -1.456, -0.005], [-0.48, -1.88, 1.373], [0.226, -0.414, -0.41], [1.211, 0.167, 0.305], [2.069, 1.19, -0.24], [3.109, 1.892, 0.295], [3.567, 2.784, -0.725], [2.777, 2.561, -1.802], [1.857, 1.593, -1.527], [-4.673, -0.211, 1.107], [-4.304, -1.97, 0.676], [-2.588, 0.494, 0.048], [-2.291, -2.527, -0.498], [-1.812, -1.28, -1.648], [0.546, -2.174, 1.59], [-1.128, -2.739, 1.525], [-0.773, -1.092, 2.077], [0.041, -0.08, -1.424], [1.414, -0.122, 1.325], [3.495, 1.781, 1.293], [4.374, 3.493, -0.666], [2.736, 2.98, -2.789]]}

Bonds of each atom but hydrogen, with their lengths:
C1: C2 1.331, H13 1.080, H14 1.084
C2: C1 1.331, C3 1.501, H15 1.085
C3: C2 1.501, N4 1.456, H16 1.092, H17 1.092
N4: C3 1.456, C5 1.445, C6 1.377
C5: N4 1.445, H18 1.089, H19 1.087, H20 1.097
C6: N4 1.377, C7 1.349, H21 1.084
C7: C6 1.349, C8 1.442, H22 1.079
C8: C7 1.442, C9 1.364, O12 1.365
C9: C8 1.364, C10 1.430, H23 1.076
C10: C9 1.430, C11 1.354, H24 1.076
C11: C10 1.354, O12 1.363, H25 1.073
O12: C8 1.365, C11 1.363

Double bonds: C1=C2, C6=C7
Aromatic bonds: C8:C9, C8:O12, C9:C10, C10:C11, C11:O12

SMILES: C=CCN(C)/C=C/c1ccco1


{"atoms": ["C", "S", "O", "O", "C", "C", "C", "C", "C", "C", "C", "Cl", "C", "C", "H", "H", "H", "H", "H", "H", "H", "H", "H"],
 "positions": [[1.668, -0.372, 3.143], [0.432, -1.423, 2.463], [-0.286, -2.048, 3.529], [1.03, -2.211, 1.429], [-0.636, -0.289, 1.69], [-1.86, -0.031, 1.355], [-0.808, 0.811, 0.67], [-0.49, 0.608, -0.77], [-0.313, -0.665, -1.311], [-0.044, -0.828, -2.663], [0.052, 0.292, -3.478], [0.387, 0.092, -5.165], [-0.11, 1.57, -2.961], [-0.379, 1.718, -1.607], [2.146, 0.175, 2.336], [2.382, -1.03, 3.634], [1.207, 0.296, 3.866], [-2.902, -0.289, 1.384], [-0.682, 1.834, 1.014], [-0.362, -1.537, -0.672], [0.1, -1.812, -3.083], [-0.028, 2.429, -3.611], [-0.507, 2.711, -1.196]]}

Bonds of each atom but hydrogen, with their lengths:
C1: S2 1.759, H15 1.086, H16 1.088, H17 1.087
S2: C1 1.759, O3 1.429, O4 1.431, C5 1.739
O3: S2 1.429
O4: S2 1.431
C5: S2 1.739, C6 1.295, C7 1.510
C6: C5 1.295, C7 1.512, H18 1.074
C7: C5 1.510, C6 1.512, C8 1.489, H19 1.087
C8: C7 1.489, C9 1.394, C14 1.395
C9: C8 1.394, C10 1.388, H20 1.082
C10: C9 1.388, C11 1.388, H21 1.080
C11: C10 1.388, Cl12 1.732, C13 1.388
Cl12: C11 1.732
C13: C11 1.388, C14 1.388, H22 1.080
C14: C8 1.395, C13 1.388, H23 1.082

Double bonds: S2=O3, S2=O4, C5=C6
Aromatic bonds: C8:C9, C8:C14, C9:C10, C10:C11, C11:C13, C13:C14

SMILES: CS(=O)(=O)C1=C[C@@H]1c1ccc(Cl)cc1


{"atoms": ["C", "O", "C", "C", "C", "O", "C", "C", "C", "C", "C", "N", "C", "C", "H", "H", "H", "H", "H", "H", "H", "H", "H", "H", "H", "H", "H"],
 "positions": [[1.541, 3.178, -0.398], [0.769, 2.029, -0.141], [-0.429, 2.352, 0.531], [-1.126, 1.061, 0.89], [-0.411, 0.306, 1.993], [0.285, 0.88, 2.804], [-0.693, -1.148, 2.175], [-0.626, -2.134, 1.267], [-0.202, -2.046, -0.134], [0.744, -1.126, -0.587], [1.074, -1.111, -1.936], [0.556, -1.941, -2.844], [-0.331, -2.837, -2.4], [-0.732, -2.931, -1.075], [2.439, 2.858, -0.919], [0.995, 3.886, -1.029], [1.822, 3.679, 0.533], [-1.069, 2.961, -0.117], [-0.209, 2.92, 1.438], [-2.126, 1.28, 1.28], [-1.263, 0.434, 0.011], [-0.938, -1.41, 3.198], [-0.894, -3.13, 1.602], [1.221, -0.429, 0.084], [1.796, -0.392, -2.303], [-0.737, -3.512, -3.141], [-1.456, -3.679, -0.78]]}

Bonds of each atom but hydrogen, with their lengths:
C1: O2 1.408, H15 1.086, H16 1.094, H17 1.094
O2: C1 1.408, C3 1.411
C3: O2 1.411, C4 1.510, H18 1.096, H19 1.093
C4: C3 1.510, C5 1.516, H20 1.095, H21 1.088
C5: C4 1.516, O6 1.213, C7 1.492
O6: C5 1.213
C7: C5 1.492, C8 1.342, H22 1.084
C8: C7 1.342, C9 1.466, H23 1.084
C9: C8 1.466, C10 1.395, C14 1.396
C10: C9 1.395, C11 1.389, H24 1.079
C11: C10 1.389, N12 1.335, H25 1.083
N12: C11 1.335, C13 1.337
C13: N12 1.337, C14 1.388, H26 1.081
C14: C9 1.396, C13 1.388, H27 1.082

Double bonds: C5=O6, C7=C8
Aromatic bonds: C9:C10, C9:C14, C10:C11, C11:N12, N12:C13, C13:C14

SMILES: COCCC(=O)/C=C\c1ccncc1


{"atoms": ["O", "C", "C", "C", "C", "C", "C", "C", "Cl", "H", "H", "H", "H", "H", "H", "H", "H", "H", "H", "H"],
 "positions": [[2.015, -0.554, 0.355], [1.086, -1.076, -0.582], [0.18, -0.025, -1.169], [-0.691, 0.687, -0.446], [-0.905, 0.574, 1.003], [-1.3, 1.818, 1.764], [-2.31, 0.739, 1.534], [1.798, -1.877, -1.656], [2.892, -0.831, -2.611], [2.525, 0.123, -0.1], [0.492, -1.793, -0.009], [0.254, 0.158, -2.233], [-1.305, 1.423, -0.956], [-0.261, -0.115, 1.53], [-0.898, 1.938, 2.758], [-1.396, 2.73, 1.195], [-2.599, 0.124, 2.372], [-3.089, 0.923, 0.81], [2.421, -2.644, -1.207], [1.093, -2.321, -2.353]]}

Bonds of each atom but hydrogen, with their lengths:
O1: C2 1.419, H10 0.962
C2: O1 1.419, C3 1.507, C8 1.517, H11 1.093
C3: C2 1.507, C4 1.337, H12 1.082
C4: C3 1.337, C5 1.469, H13 1.086
C5: C4 1.469, C6 1.511, C7 1.511, H14 1.080
C6: C5 1.511, C7 1.496, H15 1.079, H16 1.079
C7: C5 1.511, C6 1.496, H17 1.079, H18 1.079
C8: C2 1.517, Cl9 1.790, H19 1.085, H20 1.086
Cl9: C8 1.790

Double bond: C3=C4

SMILES: O[C@@H](/C=C\C1CC1)CCl


{"atoms": ["C", "C", "C", "N", "C", "C", "O", "S", "C", "C", "S", "H", "H", "H", "H", "H", "H", "H", "H", "H", "H", "H"],
 "positions": [[1.874, 0.014, 2.197], [2.134, -0.453, 0.977], [1.106, -0.863, -0.029], [-0.236, -0.693, 0.432], [-1.242, -1.498, -0.044], [-2.631, -1.027, 0.299], [-1.018, -2.504, -0.685], [1.418, 0.023, -1.628], [1.031, 1.651, -1.103], [-0.11, 2.279, -1.435], [-1.442, 1.669, -2.379], [2.679, 0.297, 2.859], [0.865, 0.105, 2.573], [3.156, -0.545, 0.636], [1.225, -1.91, -0.311], [-0.493, 0.232, 0.737], [-2.678, -0.624, 1.31], [-2.917, -0.236, -0.397], [-3.322, -1.856, 0.199], [1.76, 2.178, -0.502], [-0.264, 3.299, -1.107], [-0.895, 0.46, -2.598]]}

Bonds of each atom but hydrogen, with their lengths:
C1: C2 1.332, H12 1.080, H13 1.081
C2: C1 1.332, C3 1.496, H14 1.081
C3: C2 1.496, N4 1.429, S8 1.854, H15 1.091
N4: C3 1.429, C5 1.374, H16 1.007
C5: N4 1.374, C6 1.506, O7 1.214
C6: C5 1.506, H17 1.089, H18 1.092, H19 1.084
O7: C5 1.214
S8: C3 1.854, C9 1.754
C9: S8 1.754, C10 1.344, H20 1.082
C10: C9 1.344, S11 1.743, H21 1.082
S11: C10 1.743, H22 1.345

Double bonds: C1=C2, C5=O7, C9=C10

SMILES: C=C[C@@H](NC(C)=O)S/C=C\S